Conformers of C=CC(C)(C)CO, calculated (isolated molecules, atoms numbered as in the SMILES, hydrogens last, ±0.004 eV)

| conformer | shape | ΔE (eV) |
| --- | --- | --- |
| 1 | C1-C2-C3-C4 -10°; C2-C3-C6-O7 -63°; C3-C6-O7-H19 52° | 0.000 |
| 2 | C1-C2-C3-C4 -3°; C2-C3-C6-O7 176°; C3-C6-O7-H19 73° | 0.063 |
| 3 | C1-C2-C3-C4 -2°; C2-C3-C6-O7 176°; C3-C6-O7-H19 179° | 0.067 |
| 4 | C1-C2-C3-C4 5°; C2-C3-C6-O7 59°; C3-C6-O7-H19 73° | 0.073 |